**Bonds broken and formed (calculated, gas phase, 298.15 K, bond dissociation enthalpies in kcal/mol, from a machine-learned potential, ±0.6 kcal/mol)**

O=Cc1ccnc([N+](=O)[O-])c1 + ClCl -> O=[N+]([O-])c1cc(Cl)ccn1 + O=CCl; broken C-C in O=Cc1ccnc([N+](=O)[O-])c1 96.4, Cl-Cl in ClCl 57.8; formed C-Cl in O=[N+]([O-])c1cc(Cl)ccn1 95.8, C-Cl in O=CCl 82.9; ΔH 154.2 - 178.7 = -24.5 kcal/mol